Enthalpies of isomers, computed (gas phase, 298.15 K):

C8H16O3 (±0.9 kJ/mol):

isomer: ΔH relative to the lowest isomer listed (kJ/mol)
C=CCC[C@@H](O)[C@H](O)CCO: 2.9
C=CCC[C@@H](O)[C@@H](O)CCO: 0.0

C19H30ClNO3 (±1.4 kJ/mol):

O=C(O[C@@]12CCC[C@@H]1[C@H](Cl)CCO2)[C@@H]1CNC[C@H]2CCCCC[C@@H]21: 13.9
O=C(O[C@@]12CCC[C@@H]1[C@H](Cl)CCO2)[C@@H]1CNC[C@@H]2CCCCC[C@H]21: 6.5
O=C(O[C@@]12CCC[C@@H]1[C@@H](Cl)CCO2)[C@@H]1CNC[C@@H]2CCCCC[C@H]21: 3.8
O=C(O[C@@]12CCC[C@@H]1[C@@H](Cl)CCO2)[C@H]1CNC[C@@H]2CCCCC[C@@H]21: 0.0

C4H2ClF3O3 (±2 kJ/mol):

O=C(CCl)C(=O)OC(F)(F)F: 61.9
O=C(Cl)CC(=O)OC(F)(F)F: 0.0

C7H12Cl2O (±1.9 kJ/mol):

CO[C@@H]1CCC[C@@H](Cl)[C@@H]1Cl: 26.3
CO[C@@]1(Cl)CCC[C@H](Cl)C1: 0.0

C15H22O2 (±3 kJ/mol):

COc1ccc([C@@H](CC=O)CC(C)(C)C)cc1: 129.2
CC(C)c1ccccc1O[C@@H]1CCCC[C@H]1O: 69.2
CC(=O)Oc1cc(C(C)C)ccc1C(C)(C)C: 24.0
CC(C)COC(=O)c1cccc(C(C)(C)C)c1: 11.5
CC(C)c1cccc(C(=O)OCC(C)(C)C)c1: 4.6
Cc1ccc(C[C@@H](C)OC(=O)CC(C)C)cc1: 0.0

C2H8BNO2 (±1.2 kJ/mol):

C[C@@H](N)B(O)O: 12.4
NCCB(O)O: 0.0